# Computed effects of one substituent (gas phase, 298.15 K, machine-learned potential, ±0.5 kcal/mol)

## Addition of water to the C≡N bond with O

substituent: molecule; product; reaction enthalpy (kcal/mol)
- cyclobutyl: CC(=O)OC(O)(C#N)CC1CCC1; CC(=O)OC(O)(CC1CCC1)C(N)=O; -23.5
- H: CC(=O)OC(C)(O)C#N; CC(=O)OC(C)(O)C(N)=O; -24.1
- methylthio: CSCC(O)(C#N)OC(C)=O; CSCC(O)(OC(C)=O)C(N)=O; -24.8
- 4-chlorophenyl: CC(=O)OC(O)(C#N)Cc1ccc(Cl)cc1; CC(=O)OC(O)(Cc1ccc(Cl)cc1)C(N)=O; -25.0
- propargyl: C#CCCC(O)(C#N)OC(C)=O; C#CCCC(O)(OC(C)=O)C(N)=O; -24.2
- 4-pyridyl: CC(=O)OC(O)(C#N)Cc1ccncc1; CC(=O)OC(O)(Cc1ccncc1)C(N)=O; -25.2
- trimethylsilyl: CC(=O)OC(O)(C#N)C[Si](C)(C)C; CC(=O)OC(O)(C[Si](C)(C)C)C(N)=O; -24.4

## Bond dissociation enthalpy

substituent: molecule; product; bond dissociation enthalpy (kcal/mol)
- cyclopropyl: CC(CCN(C)C)C1CC1; CC(C[CH]N(C)C)C1CC1 + [H]; 92.3
- aminomethyl: CC(CN)CCN(C)C; CC(CN)C[CH]N(C)C + [H]; 92.1
- methylsulfonyl: CC(CCN(C)C)S(C)(=O)=O; CC(C[CH]N(C)C)S(C)(=O)=O + [H]; 91.8
- ethyl: CCC(C)CCN(C)C; CCC(C)C[CH]N(C)C + [H]; 91.9
- carboxy: CC(CCN(C)C)C(=O)O; CC(C[CH]N(C)C)C(=O)O + [H]; 93.8
- fluoro: CC(F)CCN(C)C; CC(F)C[CH]N(C)C + [H]; 92.4
- acetamido: CC(=O)NC(C)CCN(C)C; CC(=O)NC(C)C[CH]N(C)C + [H]; 92.7
- ethynyl: C#CC(C)CCN(C)C; C#CC(C)C[CH]N(C)C + [H]; 91.6

## Deprotonation enthalpy

substituent: molecule; product; deprotonation enthalpy (kcal/mol)
- vinyl: C=CCC(=O)CC(C)(C)C; C=CCC(=O)[CH-]C(C)(C)C; 360.2
- acetoxy: CC(=O)OCC(=O)CC(C)(C)C; CC(=O)OCC(=O)[CH-]C(C)(C)C; 358.0
- bromo: CC(C)(C)CC(=O)CBr; CC(C)(C)[CH-]C(=O)CBr; 353.4
- hydroxymethyl: CC(C)(C)CC(=O)CCO; CC(C)(C)[CH-]C(=O)CCO; 352.9
- methylsulfonyl: CC(C)(C)CC(=O)CS(C)(=O)=O; CC(C)(C)[CH-]C(=O)CS(C)(=O)=O; 347.2
- phenyl: CC(C)(C)CC(=O)Cc1ccccc1; CC(C)(C)[CH-]C(=O)Cc1ccccc1; 358.9
- isopropyl: CC(C)CC(=O)CC(C)(C)C; CC(C)CC(=O)[CH-]C(C)(C)C; 361.5
- tert-butyl: CC(C)(C)CC(=O)CC(C)(C)C; CC(C)(C)[CH-]C(=O)CC(C)(C)C; 360.5